Computed bonds broken and formed (isolated molecules, 298.15 K, bond dissociation enthalpies in kJ/mol, machine-learned potential, ±3 kJ/mol)

Fc1cscc1Cc1ccccc1 + methane, C → fluoromethane, CF + c1ccc(Cc2ccsc2)cc1; broken F-C in Fc1cscc1Cc1ccccc1 526.6, C-H in methane, C 438.0; formed F-C in fluoromethane, CF 461.5, C-H in c1ccc(Cc2ccsc2)cc1 481.3; ΔH 964.6 - 942.8 = 21.8 kJ/mol

N#Cc1cscc1Cc1ccccc1 + chlorine, ClCl → hydrogen chloride, Cl + N#Cc1cscc1C(Cl)c1ccccc1; broken H-C in N#Cc1cscc1Cc1ccccc1 346.4, Cl-Cl in chlorine, ClCl 242.0; formed H-Cl in hydrogen chloride, Cl 431.1, C-Cl in N#Cc1cscc1C(Cl)c1ccccc1 273.0; ΔH 588.4 - 704.1 = -115.7 kJ/mol